# Electron affinities of radicals (computed, gas phase, 298.15 K, machine-learned potential, ±2 kJ/mol)

| radical | anion | electron affinity (kJ/mol) |
| --- | --- | --- |
| [C]#Cc1ccc2ccc(N)cc2n1 | [C-]#Cc1ccc2ccc(N)cc2n1 | 328 |
| C#Cc1ccc2ccc([NH])cc2n1 | C#Cc1ccc2ccc([NH-])cc2n1 | 217 |
| [C]#Cc1ccc2ccc(N)nc2c1 | [C-]#Cc1ccc2ccc(N)nc2c1 | 314 |
| C#Cc1ccc2ccc([NH])nc2c1 | C#Cc1ccc2ccc([NH-])nc2c1 | 244 |
| [C]#Cc1ccc2ccc(NC(C)=O)nc2c1 | [C-]#Cc1ccc2ccc(NC(C)=O)nc2c1 | 330 |
| C#Cc1ccc2ccc([N]C(C)=O)nc2c1 | C#Cc1ccc2ccc([N-]C(C)=O)nc2c1 | 308 |
| C#Cc1ccc2ccc(NC([CH2])=O)nc2c1 | C#Cc1ccc2ccc(NC([CH2-])=O)nc2c1 | 222 |
| [C]#Cc1ccc2ccc(OC(C)=O)cc2n1 | [C-]#Cc1ccc2ccc(OC(C)=O)cc2n1 | 345 |
| C#Cc1ccc2ccc(OC([CH2])=O)cc2n1 | C#Cc1ccc2ccc(OC([CH2-])=O)cc2n1 | 235 |
| [C]#Cc1ccc2ccc(S)cc2n1 | [C-]#Cc1ccc2ccc(S)cc2n1 | 349 |
| C#Cc1ccc2ccc([S])cc2n1 | C#Cc1ccc2ccc([S-])cc2n1 | 266 |
| [C]#Cc1ccc2ccc(SC)cc2n1 | [C-]#Cc1ccc2ccc(SC)cc2n1 | 340 |
| [C]#Cc1ccc2ccc(SC)nc2c1 | [C-]#Cc1ccc2ccc(SC)nc2c1 | 328 |
| [C]#Cc1ccc2ccc([N+](=O)[O-])cc2n1 | [C-]#Cc1ccc2ccc([N+](=O)[O-])cc2n1 | 375 |